# Computed conformers (gas phase, atoms numbered as in the SMILES, hydrogens last, machine-learned potential, ±0.4 kJ/mol)

## COC(=O)[C@@]1(NC(C)=O)C[C@@]1(C(=O)O)N(C)C=O

conformer: shape | relative energy (kJ/mol)
1: C1-O2-C3-O4 1°; O2-C3-C5-N6 -173°; C3-C5-N6-C7 78°; C5-N6-C7-C8 -168°; C10-C11-C12-O13 28°; hydrogen bond O14-H···O18 1.74 Å | 0.00
2: C1-O2-C3-O4 3°; O2-C3-C5-N6 19°; C3-C5-N6-C7 66°; C5-N6-C7-C8 178°; C10-C11-C12-O13 -51°; hydrogen bond N6-H···O13 2.12 Å | 2.32
3: C1-O2-C3-O4 7°; O2-C3-C5-N6 36°; C3-C5-N6-C7 54°; C5-N6-C7-C8 172°; C10-C11-C12-O13 -39°; hydrogen bond N6-H···O13 2.01 Å | 9.95
4: C1-O2-C3-O4 -4°; O2-C3-C5-N6 -139°; C3-C5-N6-C7 56°; C5-N6-C7-C8 173°; C10-C11-C12-O13 -42°; hydrogen bond N6-H···O13 2.03 Å | 12.76
5: C1-O2-C3-O4 2°; O2-C3-C5-N6 17°; C3-C5-N6-C7 72°; C5-N6-C7-C8 -169°; C10-C11-C12-O13 20° | 15.95

## COC(=O)[C@@]1(NC(C)=O)C[C@]1(C(=O)O)N(C)C=O

1: C1-O2-C3-O4 1°; O2-C3-C5-N6 8°; C3-C5-N6-C7 80°; C5-N6-C7-C8 -170°; C10-C11-C12-O13 -39°; hydrogen bond O14-H···O18 1.86 Å | 0.00
2: C1-O2-C3-O4 0°; O2-C3-C5-N6 4°; C3-C5-N6-C7 76°; C5-N6-C7-C8 -169°; C10-C11-C12-O13 155°; hydrogen bond N6-H···O18 2.03 Å | 8.90
3: C1-O2-C3-O4 1°; O2-C3-C5-N6 8°; C3-C5-N6-C7 79°; C5-N6-C7-C8 -175°; C10-C11-C12-O13 143° | 14.74
4: C1-O2-C3-O4 2°; O2-C3-C5-N6 7°; C3-C5-N6-C7 78°; C5-N6-C7-C8 -173°; C10-C11-C12-O13 -44° | 16.73

## COC(=O)[C@@]1(NC(C)=O)CC[C@@H]1Sc1ccsn1

1: C1-O2-C3-O4 5°; O2-C3-C5-N6 178°; C3-C5-N6-C7 171°; C5-N6-C7-C8 -180°; C11-C12-S13-C14 178° | 0.00
2: C1-O2-C3-O4 0°; O2-C3-C5-N6 18°; C3-C5-N6-C7 61°; C5-N6-C7-C8 -170°; C11-C12-S13-C14 171° | 1.82
3: C1-O2-C3-O4 2°; O2-C3-C5-N6 19°; C3-C5-N6-C7 66°; C5-N6-C7-C8 -169°; C11-C12-S13-C14 180°; hydrogen bond N6-H···N18 2.14 Å | 8.97
4: C1-O2-C3-O4 -8°; O2-C3-C5-N6 -43°; C3-C5-N6-C7 -52°; C5-N6-C7-C8 -170°; C11-C12-S13-C14 -41°; hydrogen bond N6-H···N18 2.19 Å | 9.09